## Isomers (computed, isolated molecules, 298.15 K)

### C6H6N2O4 (±0.01 eV)

| isomer | ΔH relative to the lowest isomer listed (eV) |
| --- | --- |
| N#CCC(=O)/C=C/[C@H](O)[N+](=O)[O-] | 0.000 |
| N#CCC(=O)/C=C\[C@H](O)[N+](=O)[O-] | 0.073 |

### C15H17NS (±0.012 eV)

| isomer | ΔH relative to the lowest isomer listed (eV) |
| --- | --- |
| c1csc([C@@H]2CC[C@@H](c3ccncc3)CC2)c1 | 0.000 |
| c1csc([C@@H]2CC[C@H](c3ccncc3)CC2)c1 | 0.026 |

### C16H19N5O3 (±0.04 eV)

| isomer | ΔH relative to the lowest isomer listed (eV) |
| --- | --- |
| O=C(N[C@H]1CC[C@H]2CCO[C@H]21)c1c[nH]c(C(=O)Nc2cc[nH]n2)c1 | 0.000 |
| N#C[C@H]1C[C@H]2[C@H](CCN[C@@H]2NC(=O)c2cccnc2)C[C@@H]1[N+](=O)[O-] | 2.634 |
| O=C(O[C@H]1CNCCC[C@H]2CC[C@@H]21)c1nnnc2nccc(O)c12 | 2.928 |